A distorted molecule: calculated positions (Å) and forces (kcal/mol/Å, ±0.2); atoms in the order of the SMILES, hydrogens last

O=C(COC(F)(F)F)[C@H](O)[SiH3]

Energy above the relaxed shape: 87.4 kcal/mol

atom x y z Fx Fy Fz
O1 -1.069 -0.902 -2.192 29.3 33.3 104.4
C2 -0.722 -0.523 -0.989 19.1 -59.9 -101.5
C3 0.700 -0.979 -0.459 -53.7 -55.6 -8.5
O4 0.813 -0.900 1.075 -251.6 80.5 -180.4
C5 1.903 -1.160 1.456 164.7 36.9 55.2
F6 1.936 -1.076 2.699 -2.5 31.6 152.1
F7 2.247 -2.317 1.234 65.5 -164.7 -65.7
F8 2.850 -0.328 1.021 31.2 21.9 -29.0
C9 -1.593 0.342 -0.279 163.6 -11.2 105.8
O10 -2.718 0.622 -0.719 -166.4 -3.6 -134.5
Si11 -0.786 1.988 0.022 78.5 63.6 -41.2
H12 0.816 -2.079 -0.811 -12.2 36.0 26.7
H13 1.414 -0.524 -1.130 16.6 24.3 22.4
H14 -1.592 0.051 0.738 -1.9 -23.8 38.1
H15 -2.661 0.145 -1.616 -25.0 22.5 20.1
H16 -1.635 2.880 0.772 -12.8 -0.7 9.9
H17 0.666 2.056 0.634 -32.7 -9.7 -8.4
H18 -0.566 2.697 -1.410 -9.7 -21.4 34.5